# Calculated conformers (isolated molecules, atoms numbered as in the SMILES, hydrogens last, from a machine-learned potential, ±0.004 eV)

## Clc1ncncc1/C=C/[C@@H]1CC[C@H]2CC[C@H]3SCCC[C@@]23C1

conformer: shape, relative energy (eV)
- 1: C6-C7-C8-C9 31°; C8-C9-C10-C11 -118°; C9 on C10 equatorial; C14 on C13 equatorial; C20 on C21 axial; C16 on C21 equatorial; C15 on C16 axial; C22 on C21 axial; C13 on C21 equatorial, 0.000
- 2: C6-C7-C8-C9 -27°; C8-C9-C10-C11 -115°; C9 on C10 equatorial; C14 on C13 equatorial; C20 on C21 axial; C16 on C21 equatorial; C15 on C16 axial; C22 on C21 axial; C13 on C21 equatorial, 0.003
- 3: C6-C7-C8-C9 33°; C8-C9-C10-C11 125°; C9 on C10 equatorial; C14 on C13 equatorial; C20 on C21 axial; C16 on C21 equatorial; C15 on C16 axial; C22 on C21 axial; C13 on C21 equatorial, 0.020

## Clc1ncncc1/C=C/[C@@H]1CC[C@H]2CC[C@H]3SCCC[C@]23C1

- 1: C6-C7-C8-C9 -32°; C8-C9-C10-C11 -7°, 0.000
- 2: C6-C7-C8-C9 30°; C8-C9-C10-C11 125°, 0.022
- 3: C6-C7-C8-C9 -30°; C8-C9-C10-C11 0°, 0.032
- 4: C6-C7-C8-C9 35°; C8-C9-C10-C11 -6°, 0.067